Calculated positions (Å) and forces (eV/Å, ±0.009), a distorted molecule. Atoms in the order of the SMILES, hydrogens last

Cc1ccc(/C=C\C=N\c2ccc(N)cc2)cc1:

Energy above the relaxed shape: 2.41 eV

{"atoms": ["C", "C", "C", "C", "C", "C", "C", "C", "N", "C", "C", "C", "C", "N", "C", "C", "C", "C", "H", "H", "H", "H", "H", "H", "H", "H", "H", "H", "H", "H", "H", "H", "H", "H"],
 "positions": [[-0.31, -4.43, 2.92], [0.52, -3.53, 2.03], [1.36, -4.01, 1.11], [2.1, -3.27, 0.27], [2.18, -1.89, 0.37], [2.93, -1.06, -0.55], [2.58, 0.14, -1.09], [1.37, 0.75, -1.06], [1.08, 1.86, -1.5], [-0.22, 2.41, -1.47], [-1.03, 2.19, -0.36], [-2.37, 2.83, -0.33], [-2.77, 3.66, -1.4], [-4.07, 4.21, -1.4], [-1.77, 3.92, -2.39], [-0.62, 3.35, -2.44], [1.26, -1.3, 1.34], [0.52, -2.18, 2.22], [0.12, -5.39, 3.03], [-1.34, -4.45, 2.54], [-0.36, -3.99, 3.95], [1.46, -5.22, 0.91], [2.77, -3.75, -0.49], [3.86, -1.49, -0.8], [3.33, 0.71, -1.71], [0.47, 0.11, -0.69], [-0.77, 1.54, 0.53], [-3.01, 2.63, 0.43], [-4.11, 5.13, -1.86], [-4.39, 4.26, -0.41], [-2.21, 4.6, -3.17], [0.05, 3.55, -3.22], [1.29, -0.31, 1.49], [-0.02, -1.74, 2.97]],
 "forces": [[-0.5, 1.71, 0.4], [-1.28, -0.2, 2.38], [0.58, -6.21, -1.84], [3.04, 0.82, -2.23], [-3.06, 1.2, 1.26], [-0.84, 0.88, -0.02], [5.01, -1.21, -0.84], [-5.77, -3.28, 2.39], [-0.26, 4.7, -2.32], [0.9, -0.89, 1.8], [-2.82, 0.64, 0.42], [3.94, -0.01, -3.43], [1.33, -0.8, 1.46], [0.31, 0.42, 0.77], [-7.04, 3.02, -0.58], [3.6, -2.45, 0.53], [0.78, -5.32, 0.0], [2.04, 2.11, -3.16], [0.18, -1.05, -0.2], [0.38, -0.37, 0.16], [-0.03, -0.15, -0.57], [-0.48, 3.09, 0.77], [-0.82, 0.33, 0.88], [1.2, -0.18, -0.48], [-0.56, -0.86, 0.68], [1.37, 0.57, -0.27], [-0.02, 0.82, -1.31], [-1.96, -0.63, 2.55], [-0.01, -0.72, 0.52], [0.14, 0.23, -1.51], [1.17, -0.57, 0.45], [0.99, 0.24, -1.01], [-0.09, 3.2, 0.58], [-1.44, 0.93, 1.76]]}